Conformers of O=C(O)[C@]1(O)c2ncnnc2CC[C@@H]1Br, calculated (gas phase, atoms numbered as in the SMILES, hydrogens last, ±0.4 kJ/mol)

{"conformer": "1", "shape": "O1-C2-O3-H16 179°; O1-C2-C4-O5 168°; C2-C4-O5-H17 -92°; hydrogen bond O3-H···O5 1.95 Å; hydrogen bond O5-H···N7 2.09 Å", "delta_e_kj_per_mol": 0.00}
{"conformer": "2", "shape": "O1-C2-O3-H16 -2°; O1-C2-C4-O5 2°; C2-C4-O5-H17 -12°; hydrogen bond O5-H···O1 2.04 Å", "delta_e_kj_per_mol": 3.86}
{"conformer": "3", "shape": "O1-C2-O3-H16 1°; O1-C2-C4-O5 178°; C2-C4-O5-H17 -64°", "delta_e_kj_per_mol": 7.88}
{"conformer": "4", "shape": "O1-C2-O3-H16 169°; O1-C2-C4-O5 -66°; C2-C4-O5-H17 40°; hydrogen bond O3-H···N7 1.76 Å", "delta_e_kj_per_mol": 8.61}
{"conformer": "5", "shape": "O1-C2-O3-H16 -176°; O1-C2-C4-O5 -170°; C2-C4-O5-H17 85°; hydrogen bond O3-H···O5 1.95 Å", "delta_e_kj_per_mol": 13.86}